**Calculated conformers of C[C@H]1NC[C@@H](C(N)=O)C[C@@H]1NS(=O)(=O)c1ccnnc1 (gas phase, atoms numbered as in the SMILES, hydrogens last, ±0.004 eV)**

conformer,shape,relative energy (eV)
1,C4-C5-C6-N7 -146°; C5-C6-N7-H29 -8°; C9-C10-N11-S12 106°; C10-N11-S12-O13 55°; N11-S12-C15-C16 -92°; C1 on C2 equatorial; C6 on C5 axial; N11 on C10 equatorial,0.000
2,C4-C5-C6-N7 -169°; C5-C6-N7-H29 -171°; C9-C10-N11-S12 104°; C10-N11-S12-O13 49°; N11-S12-C15-C16 -91°; C1 on C2 equatorial; C6 on C5 axial; N11 on C10 equatorial,0.011
3,C4-C5-C6-N7 -151°; C5-C6-N7-H29 -172°; C9-C10-N11-S12 53°; C10-N11-S12-O13 -92°; N11-S12-C15-C16 116°; C1 on C2 axial; C6 on C5 equatorial; N11 on C10 axial,0.077
4,C4-C5-C6-N7 -126°; C5-C6-N7-H29 -179°; C9-C10-N11-S12 -57°; C10-N11-S12-O13 -157°; N11-S12-C15-C16 -125°; C1 on C2 equatorial; C6 on C5 axial; N11 on C10 equatorial,0.143